Conformers (computed, gas phase, atoms numbered as in the SMILES, hydrogens last, ±0.4 kJ/mol)

**C(=C\c1cncnc1)/OCCc1ccccc1**

{"conformer": "1", "shape": "C1-C2-C3-C4 155°; C2-C1-O9-C10 -1°; C1-O9-C10-C11 -178°; O9-C10-C11-C12 180°; C10-C11-C12-C13 -85°", "energy_above_the_lowest_kj_per_mol": 0.0}
{"conformer": "2", "shape": "C1-C2-C3-C4 -24°; C2-C1-O9-C10 -1°; C1-O9-C10-C11 -178°; O9-C10-C11-C12 69°; C10-C11-C12-C13 97°", "energy_above_the_lowest_kj_per_mol": 1.8}
{"conformer": "3", "shape": "C1-C2-C3-C4 -157°; C2-C1-O9-C10 -170°; C1-O9-C10-C11 84°; O9-C10-C11-C12 -66°; C10-C11-C12-C13 99°", "energy_above_the_lowest_kj_per_mol": 3.5}
{"conformer": "4", "shape": "C1-C2-C3-C4 -155°; C2-C1-O9-C10 0°; C1-O9-C10-C11 -82°; O9-C10-C11-C12 -180°; C10-C11-C12-C13 -95°", "energy_above_the_lowest_kj_per_mol": 4.4}
{"conformer": "5", "shape": "C1-C2-C3-C4 -153°; C2-C1-O9-C10 -161°; C1-O9-C10-C11 76°; O9-C10-C11-C12 178°; C10-C11-C12-C13 91°", "energy_above_the_lowest_kj_per_mol": 7.0}

**C(=C\c1cncnn1)/CSCc1nncs1**

{"conformer": "1", "shape": "C1-C2-C3-C4 174°; C2-C1-C9-S10 122°; C1-C9-S10-C11 -83°; C9-S10-C11-C12 59°; S10-C11-C12-N13 -117°", "energy_above_the_lowest_kj_per_mol": 0.0}
{"conformer": "2", "shape": "C1-C2-C3-C4 -178°; C2-C1-C9-S10 108°; C1-C9-S10-C11 -67°; C9-S10-C11-C12 -67°; S10-C11-C12-N13 101°", "energy_above_the_lowest_kj_per_mol": 0.4}
{"conformer": "3", "shape": "C1-C2-C3-C4 -12°; C2-C1-C9-S10 -109°; C1-C9-S10-C11 70°; C9-S10-C11-C12 69°; S10-C11-C12-N13 -95°", "energy_above_the_lowest_kj_per_mol": 6.3}
{"conformer": "4", "shape": "C1-C2-C3-C4 10°; C2-C1-C9-S10 101°; C1-C9-S10-C11 67°; C9-S10-C11-C12 -75°; S10-C11-C12-N13 117°", "energy_above_the_lowest_kj_per_mol": 10.2}
{"conformer": "5", "shape": "C1-C2-C3-C4 2°; C2-C1-C9-S10 -104°; C1-C9-S10-C11 -54°; C9-S10-C11-C12 -53°; S10-C11-C12-N13 111°", "energy_above_the_lowest_kj_per_mol": 11.3}

**C(=C\c1cnn[nH]1)/c1ncsn1**

{"conformer": "1", "shape": "C1-C2-C3-C4 -179°; C2-C1-C8-N9 0°", "energy_above_the_lowest_kj_per_mol": 0.0}
{"conformer": "2", "shape": "C1-C2-C3-C4 176°; C2-C1-C8-N9 178°", "energy_above_the_lowest_kj_per_mol": 3.7}

**C(=C\c1cnsn1)/c1ccccc1**

{"conformer": "1", "shape": "C1-C2-C3-C4 -180°; C2-C1-C8-C9 180°", "energy_above_the_lowest_kj_per_mol": 0.0}
{"conformer": "2", "shape": "C1-C2-C3-C4 1°; C2-C1-C8-C9 -171°", "energy_above_the_lowest_kj_per_mol": 0.6}

**C(=C\c1cocn1)/c1c[nH]cn1**

{"conformer": "1", "shape": "C1-C2-C3-C4 -180°; C2-C1-C8-C9 -180°", "energy_above_the_lowest_kj_per_mol": 0.0}
{"conformer": "2", "shape": "C1-C2-C3-C4 180°; C2-C1-C8-C9 0°", "energy_above_the_lowest_kj_per_mol": 9.3}
{"conformer": "3", "shape": "C1-C2-C3-C4 -1°; C2-C1-C8-C9 -180°", "energy_above_the_lowest_kj_per_mol": 10.7}
{"conformer": "4", "shape": "C1-C2-C3-C4 0°; C2-C1-C8-C9 -1°", "energy_above_the_lowest_kj_per_mol": 13.7}

**C(=C/c1csnn1)/c1cccnc1**

{"conformer": "1", "shape": "C1-C2-C3-C4 -16°; C2-C1-C8-C9 122°", "energy_above_the_lowest_kj_per_mol": 0.0}
{"conformer": "2", "shape": "C1-C2-C3-C4 21°; C2-C1-C8-C9 54°", "energy_above_the_lowest_kj_per_mol": 0.1}
{"conformer": "3", "shape": "C1-C2-C3-C4 -167°; C2-C1-C8-C9 37°", "energy_above_the_lowest_kj_per_mol": 5.1}
{"conformer": "4", "shape": "C1-C2-C3-C4 160°; C2-C1-C8-C9 141°", "energy_above_the_lowest_kj_per_mol": 6.6}